**Calculated tautomeric equilibria (isolated molecules, 298.15 K, ±0.4 kcal/mol)**

tautomer A: tautomer B, ΔH (A to B) (kcal/mol), ΔG (A to B) (kcal/mol)
COCc1ccc(N)s1: COCC1=CCC(=N)S1, 7.7, 7.8